Calculated vibrations of CSCN(C)[C@@H]1CNC[C@H](/C(=N/O)C(=O)O)C1, C10H19N3O3S (isolated molecules, harmonic)

Vibrational wavenumbers, cm⁻¹: 23, 26, 36, 54, 66, 79, 108, 129, 156, 165, 172, 196, 209, 216, 246, 274, 296, 320, 348, 374, 398, 416, 451, 464, 471, 500, 532, 552, 596, 656, 713, 723, 746, 761, 792, 818, 884, 894, 914, 933, 965, 975, 982, 991, 1002, 1008, 1080, 1111, 1127, 1147, 1154, 1160, 1166, 1178, 1203, 1249, 1266, 1272, 1294, 1305, 1314, 1322, 1334, 1342, 1360, 1371, 1387, 1394, 1400, 1418, 1431, 1461, 1479, 1488, 1490, 1491, 1498, 1503, 1508, 1516, 1522, 1702, 1811, 2935, 2952, 2971, 2983, 3022, 3037, 3054, 3072, 3092, 3094, 3097, 3102, 3109, 3119, 3140, 3147, 3552, 3751, 3846
Zero-point energy: 190.1 kcal/mol
Entropy at 298.15 K (vibrations below 60 cm^-1 counted as 60): 589.6 J/(mol K)
Rotational constants (GHz): 0.954, 0.180, 0.171